Calculated bond strengths (isolated molecules, 298.15 K, machine-learned potential, ±0.5 kcal/mol)

**CC(=O)CC(O)CC#N**

bond: radicals formed; bond dissociation enthalpy (kcal/mol)
C-C: methyl radical, [CH3] + N#CCC(O)C[C]=O; 87.0
C-C: acetyl radical, C[C]=O + [CH2]C(O)CC#N; 87.3
C-C: [CH2]C(C)=O + N#CC[CH]O; 85.3
C-O: CC(=O)C[CH]CC#N + hydroxyl radical, [OH]; 98.4
C-C: CC(=O)C[CH]O + [CH2]C#N; 80.7
C-C: [CH2]C(O)CC(C)=O + [C]#N; 122.5
C-H: [CH2]C(=O)CC(O)CC#N + hydrogen atom, [H]; 97.1
C-H: CC(=O)[CH]C(O)CC#N + hydrogen atom, [H]; 95.3
C-H: CC(=O)C[C](O)CC#N + hydrogen atom, [H]; 94.2
O-H: CC(=O)CC([O])CC#N + hydrogen atom, [H]; 109.0
C-H: CC(=O)CC(O)[CH]C#N + hydrogen atom, [H]; 94.3

**C1COCC2CCC2C1**

C-H: [CH]1COCC2CCC2C1 + hydrogen atom, [H]; 98.2
C-H: [CH]1CCC2CCC2CO1 + hydrogen atom, [H]; 96.0
C-H: [CH]1OCCCC2CCC12 + hydrogen atom, [H]; 94.9
C-H: C1COC[C]2CCC2C1 + hydrogen atom, [H]; 97.8
C-H: [CH]1CC2CCCOCC12 + hydrogen atom, [H]; 99.3
C-H: [CH]1CC2COCCCC12 + hydrogen atom, [H]; 99.3
C-H: C1COCC2CC[C]2C1 + hydrogen atom, [H]; 96.7
C-H: [CH]1CCOCC2CCC12 + hydrogen atom, [H]; 97.3

**CS(=O)(=O)CNS(=O)(=O)CO**

C-S: methyl radical, [CH3] + O=[S](=O)CNS(=O)(=O)CO; 73.1
C-S: C[S](=O)=O + [CH2]NS(=O)(=O)CO; 66.3
C-N: [CH2]S(C)(=O)=O + [NH]S(=O)(=O)CO; 92.4
N-S: CS(=O)(=O)C[NH] + O=[S](=O)CO; 74.5
C-S: CS(=O)(=O)CN[S](=O)=O + [CH2]O; 72.7
C-O: [CH2]S(=O)(=O)NCS(C)(=O)=O + hydroxyl radical, [OH]; 95.8
C-H: [CH2]S(=O)(=O)CNS(=O)(=O)CO + hydrogen atom, [H]; 104.7
C-H: CS(=O)(=O)[CH]NS(=O)(=O)CO + hydrogen atom, [H]; 94.6
N-H: CS(=O)(=O)C[N]S(=O)(=O)CO + hydrogen atom, [H]; 105.2
C-H: CS(=O)(=O)CNS(=O)(=O)[CH]O + hydrogen atom, [H]; 93.6
O-H: CS(=O)(=O)CNS(=O)(=O)C[O] + hydrogen atom, [H]; 108.7